Geometry (calculated, gas phase, Å, at the energy minimum):

30
C14H16
H -2.44 -0.25 0.86
C -0.13 -1.66 1.69
H 1.75 2.79 -1.05
C 0.45 -0.60 1.11
H -1.37 -3.69 2.85
H 2.98 -0.35 -1.22
C 1.85 -0.59 0.65
H -0.02 3.82 -2.43
H 2.09 1.58 1.02
H 3.67 0.67 0.94
C -1.52 -1.71 2.13
C 0.21 -0.02 -2.15
H 0.46 -2.56 1.86
C 1.04 2.16 -1.57
H 2.41 -1.49 0.85
C -2.00 -2.82 2.70
C 2.20 0.13 -0.64
H -3.39 -0.68 2.29
H -1.98 0.37 2.44
C -2.38 -0.50 1.92
C 1.14 0.78 -1.46
H -3.03 -2.89 3.03
C 0.04 2.75 -2.35
C -0.78 0.56 -2.92
C -0.87 1.95 -3.03
H 0.27 -1.09 -2.05
H -1.65 2.40 -3.63
H -0.13 0.30 0.93
C 2.63 0.71 0.67
H -1.49 -0.07 -3.44

Structure: C=C(C)/C=C/[C@@H]1C[C@@H]1c1ccccc1

30
C14H16
C 0.29 0.23 -3.08
C 1.16 -0.66 0.32
H -1.84 -0.96 -0.75
C 0.51 -1.09 3.40
C -0.46 1.00 4.29
H 0.35 -1.41 4.43
H 3.01 -1.34 -0.73
C 0.59 0.63 0.75
C -0.14 -0.45 -1.94
C 0.06 0.33 3.24
C 0.81 -1.18 -1.07
H -2.69 1.41 -4.21
H -3.47 0.21 -2.19
C -1.50 -0.45 -1.64
H 0.73 -2.26 -1.12
C -0.63 0.90 -3.90
H 2.43 0.32 -1.20
H -0.79 2.02 4.19
H 1.58 -1.19 3.18
H 1.34 0.24 -3.33
H -0.03 -1.76 2.74
C -1.98 0.89 -3.58
H -0.28 1.42 -4.78
C 0.14 1.03 1.95
H -0.55 0.53 5.26
H -0.23 2.05 1.99
H 0.53 1.36 -0.04
H 1.29 -1.42 1.07
C 2.18 -0.65 -0.79
C -2.42 0.22 -2.45

Structure: C=C(C)/C=C\[C@@H]1C[C@@H]1c1ccccc1

30
C14H16
H -0.99 -3.91 1.41
C -1.17 -0.51 1.46
H -2.97 1.45 -0.80
C 1.98 1.07 -1.92
H 1.18 3.06 -2.24
H -1.41 1.61 1.11
H 2.20 0.96 -4.06
H -0.39 -3.53 3.78
H 3.30 2.08 -3.27
C -0.89 0.68 -0.83
C -0.82 -0.32 2.80
C -0.94 -2.90 1.80
C 2.82 1.11 -3.17
C -0.55 -1.40 3.63
H 1.64 0.18 -0.03
H -0.38 -0.23 -1.12
C -0.32 1.93 -1.35
C -1.22 -1.82 0.97
H 3.00 -0.55 -1.05
H -0.77 0.69 3.19
C -0.60 -2.69 3.14
C 0.92 2.09 -1.84
H -0.98 2.80 -1.35
C -2.37 0.58 -0.59
C 2.21 0.18 -0.95
H -1.48 -2.01 -0.06
H -2.85 -0.37 -0.78
C -1.44 0.66 0.59
H 3.59 0.34 -3.15
H -0.28 -1.22 4.66

Structure: C=C(C)/C=C\[C@@H]1C[C@H]1c1ccccc1